Electron affinities of radicals, computed (gas phase, 298.15 K, from a machine-learned potential, ±2 kJ/mol)

{"radical": "[O]N(C=O)c1cnon1", "anion": "O=CN([O-])c1cnon1", "electron_affinity_kj_per_mol": 249}
{"radical": "[O]N(C=O)c1nccs1", "anion": "O=CN([O-])c1nccs1", "electron_affinity_kj_per_mol": 232}
{"radical": "O=CN1CCC[N]C1", "anion": "O=CN1CCC[N-]C1", "electron_affinity_kj_per_mol": 149}